Reaction enthalpies from bond strengths, calculated (gas phase, 298.15 K, bond dissociation enthalpies in kJ/mol, ±1.9 kJ/mol)

NC1CC1CCO + Br -> NBr + OCCC1CC1: ΔH 93.7 kJ/mol
  broken: N-C in NC1CC1CCO 401.9, Br-H in Br 364.7
  formed: N-Br in NBr 217.8, C-H in OCCC1CC1 455.1